# Calculated electron affinities of radicals (isolated molecules, 298.15 K, machine-learned potential, ±0.019 eV)

radical: anion, electron affinity (eV)
- C[N]C(=O)C(C)S: C[N-]C(=O)C(C)S, 2.990
- CNC(=O)[C](C)S: CNC(=O)[C-](C)S, 1.573
- CNC(=O)C(C)[S]: CNC(=O)C(C)[S-], 2.646